Geometry and vibrations (calculated, isolated molecules, Å, at the energy minimum)

**NS(=O)(=O)[C@H]1[C@@H]2SCCC[C@H]2CC[C@@H]1C(=O)Nc1ccnc(Cl)n1, C14H19ClN4O3S2**

43
NS(=O)(=O)[C@H]1[C@@H]2SCCC[C@H]2CC[C@@H]1C(=O)Nc1ccnc(Cl)n1 C14H19ClN4O3S2
N -2.6789 2.0221 1.2450
S -1.0863 1.8720 0.9610
O -0.6742 3.0237 0.2260
O -0.4886 1.5540 2.2201
C -0.8142 0.4330 -0.1146
C -1.0762 0.7979 -1.5808
S -2.8692 1.0219 -1.8129
C -2.8357 1.5432 -3.5405
C -2.1637 0.5057 -4.4240
C -0.7176 0.2558 -4.0147
C -0.5452 -0.2359 -2.5785
C 0.9189 -0.5377 -2.2906
C 1.0850 -1.0716 -0.8813
C 0.6184 -0.0478 0.1606
C 0.6738 -0.7451 1.5132
O -0.1663 -1.5568 1.8425
N 1.8013 -0.4704 2.2428
C 2.1627 -0.9904 3.4738
C 1.4432 -1.9599 4.1724
C 1.9894 -2.3495 5.3808
N 3.1289 -1.8528 5.8791
C 3.7038 -0.9410 5.1150
Cl 5.1757 -0.2687 5.7139
N 3.3010 -0.4744 3.9453
H -3.0426 1.2957 1.8446
H -3.2170 2.1754 0.4011
H -1.4989 -0.3492 0.2241
H -0.5967 1.7606 -1.7805
H -3.8773 1.6933 -3.8202
H -2.3259 2.5058 -3.6042
H -2.1943 0.8495 -5.4601
H -2.7294 -0.4265 -4.3719
H -0.2707 -0.4780 -4.6884
H -0.1431 1.1809 -4.1343
H -1.1217 -1.1588 -2.4471
H 1.5139 0.3718 -2.4226
H 1.2872 -1.2674 -3.0140
H 0.4936 -1.9822 -0.7592
H 2.1252 -1.3307 -0.6779
H 1.2962 0.8104 0.1412
H 2.3955 0.2839 1.9378
H 0.5243 -2.3657 3.7898
H 1.4957 -3.0961 5.9881

Harmonic vibrations (cm^-1): 15, 27, 33, 54, 68, 89, 101, 127, 144, 159, 169, 172, 188, 229, 244, 252, 263, 277, 299, 317, 335, 354, 368, 379, 402, 415, 439, 450, 466, 475, 499, 505, 518, 539, 581, 608, 625, 650, 678, 702, 724, 746, 772, 786, 790, 818, 832, 857, 873, 886, 888, 902, 920, 946, 973, 997, 1002, 1013, 1020, 1034, 1048, 1095, 1097, 1104, 1108, 1120, 1131, 1143, 1150, 1170, 1172, 1195, 1215, 1223, 1231, 1233, 1243, 1271, 1284, 1300, 1315, 1328, 1337, 1344, 1354, 1372, 1378, 1381, 1386, 1392, 1401, 1407, 1411, 1455, 1470, 1484, 1490, 1498, 1502, 1550, 1592, 1614, 1625, 1764, 3006, 3012, 3021, 3034, 3035, 3041, 3042, 3047, 3064, 3068, 3077, 3084, 3089, 3113, 3191, 3271, 3504, 3612, 3634
Zero-point energy: 893 kJ/mol
Entropy at 298.15 K (vibrations below 60 cm^-1 counted as 60): 645.7 J/(mol K)
Rotational constants (GHz): 0.469, 0.084, 0.079

**C/N=C(\Cc1ccncc1)C(F)F, C9H10F2N2**

23
C/N=C(\Cc1ccncc1)C(F)F C9H10F2N2
C -2.2504 0.4908 0.6322
N -1.5674 1.6222 0.0320
C -0.6220 1.4109 -0.7884
C -0.0766 0.0813 -1.2623
C 0.5273 -0.7500 -0.1573
C 1.3842 -0.1958 0.7897
C 1.9208 -1.0148 1.7750
N 1.6684 -2.3225 1.8796
C 0.8501 -2.8462 0.9651
C 0.2615 -2.1111 -0.0571
C 0.0303 2.6448 -1.3474
F -0.0338 2.6259 -2.7055
F 1.3550 2.6491 -1.0258
H -1.7583 0.2451 1.5741
H -3.2734 0.7820 0.8526
H -2.2557 -0.4047 0.0082
H -0.8785 -0.4817 -1.7428
H 0.6780 0.2688 -2.0270
H 1.6335 0.8562 0.7662
H 2.5869 -0.6000 2.5203
H 0.6513 -3.9064 1.0560
H -0.3997 -2.5988 -0.7612
H -0.4314 3.5548 -0.9763

Harmonic vibrations (cm^-1): 27, 51, 60, 90, 112, 179, 188, 209, 312, 339, 361, 383, 398, 490, 535, 572, 634, 678, 714, 743, 801, 857, 874, 888, 944, 983, 1006, 1009, 1029, 1074, 1094, 1110, 1110, 1142, 1162, 1196, 1232, 1245, 1256, 1288, 1352, 1376, 1378, 1399, 1436, 1447, 1475, 1487, 1518, 1533, 1610, 1647, 1731, 3028, 3053, 3099, 3100, 3136, 3147, 3170, 3176, 3188, 3200
Zero-point energy: 473 kJ/mol
Entropy at 298.15 K (vibrations below 60 cm^-1 counted as 60): 461.8 J/(mol K)
Rotational constants (GHz): 1.444, 0.484, 0.435